## Conformers of C/N=C(/CC1CCC1)N(C)C (computed, isolated molecules, atoms numbered as in the SMILES, hydrogens last, machine-learned potential, ±0.4 kJ/mol)

| conformer | shape | energy above the lowest (kJ/mol) |
| --- | --- | --- |
| 1 | N2-C3-C4-C5 103°; C3-C4-C5-C6 -65°; N2-C3-N9-C10 157° | 0.0 |
| 2 | N2-C3-C4-C5 7°; C3-C4-C5-C6 70°; N2-C3-N9-C10 -66° | 0.4 |
| 3 | N2-C3-C4-C5 -1°; C3-C4-C5-C6 -176°; N2-C3-N9-C10 -66° | 1.3 |
| 4 | N2-C3-C4-C5 83°; C3-C4-C5-C6 173°; N2-C3-N9-C10 -60° | 4.9 |